Reaction enthalpies from bond strengths, computed (isolated molecules, 298.15 K, bond dissociation enthalpies in kJ/mol, machine-learned potential, ±3 kJ/mol)

CC(C)C1CCC(F)C(C2CC2)C1 + ClCl -> Cl + CC(C)C1CCC(F)C(C2CC2)C1Cl: ΔH -130 kJ/mol
  broken: H-C in CC(C)C1CCC(F)C(C2CC2)C1 415, Cl-Cl in ClCl 242
  formed: H-Cl in Cl 431, C-Cl in CC(C)C1CCC(F)C(C2CC2)C1Cl 356